Conformers (computed, gas phase, atoms numbered as in the SMILES, hydrogens last, machine-learned potential, ±0.4 kJ/mol)

**C=CCC(=O)/C=C/CCl**

| conformer | shape | energy above the lowest (kJ/mol) |
| --- | --- | --- |
| 1 | C1-C2-C3-C4 124°; C2-C3-C4-O5 93°; C3-C4-C6-C7 3°; C6-C7-C8-Cl9 121° | 0.00 |
| 2 | C1-C2-C3-C4 -129°; C2-C3-C4-O5 -6°; C3-C4-C6-C7 2°; C6-C7-C8-Cl9 122° | 0.12 |
| 3 | C1-C2-C3-C4 127°; C2-C3-C4-O5 5°; C3-C4-C6-C7 0°; C6-C7-C8-Cl9 120° | 0.17 |
| 4 | C1-C2-C3-C4 122°; C2-C3-C4-O5 94°; C3-C4-C6-C7 -2°; C6-C7-C8-Cl9 -121° | 0.75 |
| 5 | C1-C2-C3-C4 -115°; C2-C3-C4-O5 -110°; C3-C4-C6-C7 175°; C6-C7-C8-Cl9 119° | 0.76 |

18
C=CCC(=O)/C=C/CCl conformer 1, 0.00 kJ/mol
C -0.5295 1.6828 1.9640
C -1.0517 1.7280 0.7403
C -0.2484 1.6613 -0.5268
C -0.7286 0.5149 -1.3996
O -1.5703 0.7026 -2.2568
C -0.2049 -0.8516 -1.1812
C 0.6520 -1.1944 -0.2151
C 1.1108 -2.5925 -0.0053
Cl 2.8955 -2.6824 -0.1412
H 0.5386 1.5959 2.1183
H -1.1546 1.7426 2.8427
H -2.1244 1.8203 0.6146
H -0.4025 2.5676 -1.1116
H 0.8123 1.5687 -0.2963
H -0.5948 -1.5936 -1.8681
H 1.0373 -0.4549 0.4748
H 0.8675 -2.9465 0.9928
H 0.6957 -3.2686 -0.7457

18
C=CCC(=O)/C=C/CCl conformer 2, 0.12 kJ/mol
C -1.4473 2.9415 -1.3473
C -1.4278 2.1867 -0.2514
C -0.4126 1.1181 -0.0055
C -1.0390 -0.2133 0.3668
O -2.2346 -0.3306 0.5461
C -0.1594 -1.3952 0.5290
C 1.1719 -1.3739 0.4172
C 2.0171 -2.5812 0.6144
Cl 2.9804 -2.9031 -0.8620
H -0.7197 2.8070 -2.1370
H -2.1935 3.7097 -1.4856
H -2.1770 2.3272 0.5164
H 0.2516 1.4015 0.8178
H 0.2234 0.9839 -0.8824
H -0.6839 -2.3141 0.7626
H 1.6966 -0.4578 0.1756
H 2.7363 -2.4419 1.4170
H 1.4174 -3.4647 0.8084

18
C=CCC(=O)/C=C/CCl conformer 3, 0.17 kJ/mol
C 0.6177 2.9563 -1.8770
C -0.0579 2.4871 -0.8308
C -0.2232 1.0303 -0.5432
C 0.2028 0.6586 0.8656
O 0.5403 1.4994 1.6747
C 0.1836 -0.7689 1.2643
C -0.1855 -1.7765 0.4682
C -0.1801 -3.1963 0.9095
Cl -1.8319 -3.8821 0.7959
H 1.1003 2.2901 -2.5804
H 0.7106 4.0173 -2.0553
H -0.5162 3.1730 -0.1304
H -1.2718 0.7331 -0.6489
H 0.3417 0.4322 -1.2606
H 0.4939 -0.9515 2.2862
H -0.5104 -1.5931 -0.5484
H 0.4448 -3.8129 0.2694
H 0.1412 -3.2961 1.9412

18
C=CCC(=O)/C=C/CCl conformer 4, 0.75 kJ/mol
C 1.7371 -1.9102 0.2826
C 1.9481 -0.7834 -0.3934
C 1.0191 -0.2377 -1.4402
C 0.5689 1.1625 -1.0618
O 1.1665 2.1366 -1.4772
C -0.5735 1.3494 -0.1393
C -1.3038 0.3605 0.3844
C -2.4455 0.6021 1.3056
Cl -2.1466 -0.2081 2.8761
H 0.8591 -2.5181 0.1056
H 2.4390 -2.2585 1.0257
H 2.8357 -0.1934 -0.1962
H 1.5424 -0.1397 -2.3908
H 0.1710 -0.9083 -1.5743
H -0.7834 2.3841 0.1046
H -1.0813 -0.6750 0.1603
H -2.5836 1.6593 1.5077
H -3.3691 0.1779 0.9206

**C=CCC(=O)/C=C/CN(C)C**

| conformer | shape | energy above the lowest (kJ/mol) |
| --- | --- | --- |
| 1 | C1-C2-C3-C4 121°; C2-C3-C4-O5 95°; C3-C4-C6-C7 -2°; C6-C7-C8-N9 -131°; C7-C8-N9-C10 66° | 0.00 |
| 2 | C1-C2-C3-C4 127°; C2-C3-C4-O5 7°; C3-C4-C6-C7 -1°; C6-C7-C8-N9 -129°; C7-C8-N9-C10 -169° | 0.78 |
| 3 | C1-C2-C3-C4 129°; C2-C3-C4-O5 5°; C3-C4-C6-C7 -2°; C6-C7-C8-N9 127°; C7-C8-N9-C10 169° | 0.89 |
| 4 | C1-C2-C3-C4 122°; C2-C3-C4-O5 92°; C3-C4-C6-C7 0°; C6-C7-C8-N9 130°; C7-C8-N9-C10 170° | 1.03 |
| 5 | C1-C2-C3-C4 111°; C2-C3-C4-O5 -106°; C3-C4-C6-C7 6°; C6-C7-C8-N9 127°; C7-C8-N9-C10 169° | 1.91 |

**C=CCC(=O)/C=C/CNC(C)=O**

| conformer | shape | energy above the lowest (kJ/mol) |
| --- | --- | --- |
| 1 | C1-C2-C3-C4 118°; C2-C3-C4-O5 91°; C3-C4-C6-C7 -2°; C6-C7-C8-N9 122°; C7-C8-N9-C10 75° | 0.00 |
| 2 | C1-C2-C3-C4 -130°; C2-C3-C4-O5 -6°; C3-C4-C6-C7 0°; C6-C7-C8-N9 122°; C7-C8-N9-C10 81° | 0.08 |
| 3 | C1-C2-C3-C4 129°; C2-C3-C4-O5 4°; C3-C4-C6-C7 -2°; C6-C7-C8-N9 122°; C7-C8-N9-C10 77° | 0.12 |
| 4 | C1-C2-C3-C4 118°; C2-C3-C4-O5 114°; C3-C4-C6-C7 177°; C6-C7-C8-N9 -7°; C7-C8-N9-C10 96° | 1.01 |
| 5 | C1-C2-C3-C4 116°; C2-C3-C4-O5 109°; C3-C4-C6-C7 -177°; C6-C7-C8-N9 124°; C7-C8-N9-C10 93° | 2.95 |

**C=CCC(=O)/C=C\CNC(C)=O**

| conformer | shape | energy above the lowest (kJ/mol) |
| --- | --- | --- |
| 1 | C1-C2-C3-C4 -114°; C2-C3-C4-O5 -102°; C3-C4-C6-C7 166°; C6-C7-C8-N9 74°; C7-C8-N9-C10 76°; hydrogen bond N9-H···O5 2.25 Å | 0.00 |
| 2 | C1-C2-C3-C4 127°; C2-C3-C4-O5 7°; C3-C4-C6-C7 164°; C6-C7-C8-N9 75°; C7-C8-N9-C10 74°; hydrogen bond N9-H···O5 2.26 Å | 0.09 |
| 3 | C1-C2-C3-C4 114°; C2-C3-C4-O5 112°; C3-C4-C6-C7 167°; C6-C7-C8-N9 73°; C7-C8-N9-C10 77°; hydrogen bond N9-H···O5 2.25 Å | 0.62 |
| 4 | C1-C2-C3-C4 -114°; C2-C3-C4-O5 116°; C3-C4-C6-C7 160°; C6-C7-C8-N9 77°; C7-C8-N9-C10 76°; hydrogen bond N9-H···O5 2.27 Å | 1.62 |
| 5 | C1-C2-C3-C4 15°; C2-C3-C4-O5 -109°; C3-C4-C6-C7 -166°; C6-C7-C8-N9 -74°; C7-C8-N9-C10 -75°; hydrogen bond N9-H···O5 2.26 Å | 3.92 |

**C=CCC(=O)/C=C/COC**

| conformer | shape | energy above the lowest (kJ/mol) |
| --- | --- | --- |
| 1 | C1-C2-C3-C4 129°; C2-C3-C4-O5 5°; C3-C4-C6-C7 -178°; C6-C7-C8-O9 1°; C7-C8-O9-C10 -179° | 0.00 |
| 2 | C1-C2-C3-C4 116°; C2-C3-C4-O5 106°; C3-C4-C6-C7 -179°; C6-C7-C8-O9 -1°; C7-C8-O9-C10 178° | 0.37 |
| 3 | C1-C2-C3-C4 128°; C2-C3-C4-O5 5°; C3-C4-C6-C7 -2°; C6-C7-C8-O9 -1°; C7-C8-O9-C10 -180° | 2.45 |
| 4 | C1-C2-C3-C4 125°; C2-C3-C4-O5 94°; C3-C4-C6-C7 2°; C6-C7-C8-O9 1°; C7-C8-O9-C10 -180° | 2.63 |
| 5 | C1-C2-C3-C4 129°; C2-C3-C4-O5 8°; C3-C4-C6-C7 -1°; C6-C7-C8-O9 -133°; C7-C8-O9-C10 -178° | 4.08 |

**C=CC/C=C\C(=O)CC(=O)OC**

| conformer | shape | energy above the lowest (kJ/mol) |
| --- | --- | --- |
| 1 | C1-C2-C3-C4 115°; C2-C3-C4-C5 122°; C4-C5-C6-O7 12°; C5-C6-C8-C9 180°; C6-C8-C9-O10 98° | 0.00 |
| 2 | C1-C2-C3-C4 114°; C2-C3-C4-C5 130°; C4-C5-C6-O7 14°; C5-C6-C8-C9 55°; C6-C8-C9-O10 -91° | 0.01 |
| 3 | C1-C2-C3-C4 14°; C2-C3-C4-C5 -128°; C4-C5-C6-O7 -20°; C5-C6-C8-C9 70°; C6-C8-C9-O10 -14° | 1.60 |
| 4 | C1-C2-C3-C4 -19°; C2-C3-C4-C5 103°; C4-C5-C6-O7 15°; C5-C6-C8-C9 67°; C6-C8-C9-O10 -15° | 2.36 |
| 5 | C1-C2-C3-C4 -112°; C2-C3-C4-C5 107°; C4-C5-C6-O7 -20°; C5-C6-C8-C9 72°; C6-C8-C9-O10 -17° | 2.41 |